Reaction enthalpies from bond strengths (calculated, isolated molecules, 298.15 K, bond dissociation enthalpies in kJ/mol, from a machine-learned potential, ±3 kJ/mol):

O=C(CCc1ccccc1)c1cccc(O)c1 + ClCl -> Cl + O=C(CC(Cl)c1ccccc1)c1cccc(O)c1
Broken: H-C in O=C(CCc1ccccc1)c1cccc(O)c1 369.3, Cl-Cl in ClCl 242.0
Formed: H-Cl in Cl 431.1, C-Cl in O=C(CC(Cl)c1ccccc1)c1cccc(O)c1 300.9
ΔH = 611.3 - 732.0 = -120.7 kJ/mol